# Conformers, calculated (isolated molecules, atoms numbered as in the SMILES, hydrogens last, ±0.1 kcal/mol)

## CC(=O)O[C@H]1C[C@@H]1/C=C/C(F)F

conformer: shape | relative energy (kcal/mol)
1: C1-C2-O4-C5 -179°; C2-O4-C5-C6 -154°; C6-C7-C8-C9 16°; C8-C9-C10-F11 121° | 0.00
2: C1-C2-O4-C5 178°; C2-O4-C5-C6 -162°; C6-C7-C8-C9 -106°; C8-C9-C10-F11 -120° | 0.68
3: C1-C2-O4-C5 180°; C2-O4-C5-C6 -160°; C6-C7-C8-C9 -104°; C8-C9-C10-F11 -123° | 0.89
4: C1-C2-O4-C5 -178°; C2-O4-C5-C6 94°; C6-C7-C8-C9 16°; C8-C9-C10-F11 121° | 0.91
5: C1-C2-O4-C5 -179°; C2-O4-C5-C6 -153°; C6-C7-C8-C9 18°; C8-C9-C10-F11 7° | 1.01

## CC(=O)O[C@H]1C[C@@H]1/C=C\C(F)F

1: C1-C2-O4-C5 -179°; C2-O4-C5-C6 -158°; C6-C7-C8-C9 -106°; C8-C9-C10-F11 97° | 0.00
2: C1-C2-O4-C5 180°; C2-O4-C5-C6 -147°; C6-C7-C8-C9 177°; C8-C9-C10-F11 162° | 0.03
3: C1-C2-O4-C5 -180°; C2-O4-C5-C6 -154°; C6-C7-C8-C9 45°; C8-C9-C10-F11 137° | 0.70
4: C1-C2-O4-C5 180°; C2-O4-C5-C6 90°; C6-C7-C8-C9 -122°; C8-C9-C10-F11 -134° | 1.55
5: C1-C2-O4-C5 -180°; C2-O4-C5-C6 94°; C6-C7-C8-C9 46°; C8-C9-C10-F11 -109° | 1.66

## CC(=O)O[C@H]1C[C@H]1/C=C/C(N)=O

1: C1-C2-O4-C5 175°; C2-O4-C5-C6 -156°; C6-C7-C8-C9 -150°; C8-C9-C10-N11 180°; C9-C10-N11-H22 -172° | 0.00
2: C1-C2-O4-C5 174°; C2-O4-C5-C6 -151°; C6-C7-C8-C9 17°; C8-C9-C10-N11 -178°; C9-C10-N11-H22 -15° | 1.33
3: C1-C2-O4-C5 -180°; C2-O4-C5-C6 90°; C6-C7-C8-C9 -19°; C8-C9-C10-N11 180°; C9-C10-N11-H22 -175° | 2.93

## CC(=O)O[C@H]1C[C@H]1/C=C\C(N)=O

1: C1-C2-O4-C5 179°; C2-O4-C5-C6 -153°; C6-C7-C8-C9 -175°; C8-C9-C10-N11 -40°; C9-C10-N11-H22 -19°; hydrogen bond N11-H···O3 2.04 Å | 0.00
2: C1-C2-O4-C5 178°; C2-O4-C5-C6 -162°; C6-C7-C8-C9 -143°; C8-C9-C10-N11 -174°; C9-C10-N11-H22 13° | 2.23
3: C1-C2-O4-C5 -180°; C2-O4-C5-C6 -160°; C6-C7-C8-C9 -143°; C8-C9-C10-N11 -172°; C9-C10-N11-H22 15° | 2.24
4: C1-C2-O4-C5 180°; C2-O4-C5-C6 89°; C6-C7-C8-C9 -142°; C8-C9-C10-N11 179°; C9-C10-N11-H22 6° | 2.48
5: C1-C2-O4-C5 -178°; C2-O4-C5-C6 94°; C6-C7-C8-C9 -142°; C8-C9-C10-N11 -176°; C9-C10-N11-H22 176° | 2.48

## CC(=O)O[C@H]1C[C@H]1/C=C/C1CCC1

1: C1-C2-O4-C5 176°; C2-O4-C5-C6 -161°; C6-C7-C8-C9 -150°; C8-C9-C10-C11 -127° | 0.00
2: C1-C2-O4-C5 175°; C2-O4-C5-C6 -147°; C6-C7-C8-C9 2°; C8-C9-C10-C11 -125° | 0.06
3: C1-C2-O4-C5 176°; C2-O4-C5-C6 -160°; C6-C7-C8-C9 -150°; C8-C9-C10-C11 -9° | 0.34
4: C1-C2-O4-C5 178°; C2-O4-C5-C6 -150°; C6-C7-C8-C9 8°; C8-C9-C10-C11 -114° | 0.81
5: C1-C2-O4-C5 -179°; C2-O4-C5-C6 88°; C6-C7-C8-C9 -25°; C8-C9-C10-C11 -127° | 1.71

## CC(=O)O[C@H]1C[C@@H]1/C=C/C1CCC1

1: C1-C2-O4-C5 -180°; C2-O4-C5-C6 -155°; C6-C7-C8-C9 21°; C8-C9-C10-C11 -128° | 0.00
2: C1-C2-O4-C5 -180°; C2-O4-C5-C6 -154°; C6-C7-C8-C9 23°; C8-C9-C10-C11 -116° | 0.47
3: C1-C2-O4-C5 -177°; C2-O4-C5-C6 93°; C6-C7-C8-C9 20°; C8-C9-C10-C11 129° | 0.56
4: C1-C2-O4-C5 180°; C2-O4-C5-C6 -163°; C6-C7-C8-C9 -106°; C8-C9-C10-C11 -115° | 0.71
5: C1-C2-O4-C5 178°; C2-O4-C5-C6 -164°; C6-C7-C8-C9 -49°; C8-C9-C10-C11 125° | 1.39